Calculated positions (bohr), relaxed molecules. Atoms in the order of the SMILES, hydrogens last

Fc1cccc(/C=C/Cl)c1:

C7=C8 E: C6 and Cl9 on opposite sides

atom x y z
F1 5.214 1.169 -2.780
C2 3.402 0.032 -1.414
C3 3.920 -2.305 -0.352
C4 2.027 -3.458 1.051
C5 -0.300 -2.283 1.367
C6 -0.791 0.073 0.282
C7 -3.282 1.215 0.682
C8 -4.025 3.449 -0.216
Cl9 -7.001 4.634 0.358
C10 1.113 1.241 -1.135
H11 5.747 -3.168 -0.632
H12 2.369 -5.282 1.901
H13 -1.762 -3.199 2.462
H14 -4.607 0.132 1.804
H15 -2.871 4.687 -1.351
H16 0.850 3.059 -2.025

C=CC/C=N/OC(=O)CC#N:

C4=N5 E: C3 and O6 on opposite sides

atom x y z
C1 -6.547 -2.278 1.311
C2 -4.525 -0.818 0.986
C3 -2.171 -1.006 2.567
C4 0.004 -1.845 0.975
N5 1.793 -0.302 0.544
O6 3.623 -1.483 -1.039
C7 5.297 0.174 -2.054
O8 7.050 -0.619 -3.231
C9 4.817 2.978 -1.635
C10 2.416 3.817 -2.706
N11 0.529 4.482 -3.584
H12 -8.197 -2.083 0.125
H13 -6.606 -3.698 2.783
H14 -4.500 0.589 -0.502
H15 -1.704 0.820 3.398
H16 -2.462 -2.367 4.086
H17 0.007 -3.721 0.138
H18 6.364 3.973 -2.544
H19 4.811 3.389 0.380

F/C=C\C=C/c1ccc(C(F)(F)F)cc1:

C2=C3 Z: F1 and C4 on the same side
C4=C5 Z: C3 and C6 on the same side

atom x y z
F1 -8.355 3.746 -3.689
C2 -7.458 1.777 -2.370
C3 -4.987 1.443 -2.010
C4 -3.066 3.090 -3.064
C5 -0.563 2.937 -2.646
C6 0.745 1.193 -0.925
C7 3.040 0.123 -1.676
C8 4.340 -1.532 -0.112
C9 3.365 -2.112 2.255
C10 4.697 -3.942 3.960
F11 7.079 -4.362 3.240
F12 4.764 -3.118 6.351
F13 3.527 -6.191 4.004
C14 1.109 -1.026 3.061
C15 -0.185 0.616 1.484
H16 -8.935 0.559 -1.676
H17 -4.446 -0.200 -0.928
H18 -3.727 4.512 -4.376
H19 0.652 4.188 -3.721
H20 3.804 0.586 -3.516
H21 6.105 -2.354 -0.722
H22 0.390 -1.443 4.925
H23 -1.896 1.513 2.144

C#CC/C=N\OC(=O)COC(F)(F)F:

C4=N5 Z: C3 and O6 on the same side

atom x y z
C1 0.904 0.763 10.022
C2 0.212 0.297 7.906
C3 -0.577 -0.245 5.320
C4 1.394 0.511 3.424
N5 1.247 0.175 1.044
O6 -1.071 -1.028 0.454
C7 -1.356 -1.457 -2.082
O8 -3.232 -2.464 -2.799
C9 0.819 -0.614 -3.755
O10 0.292 -1.266 -6.301
C11 -0.661 0.613 -7.714
F12 -2.700 1.675 -6.680
F13 -1.269 -0.314 -9.939
F14 1.016 2.480 -8.058
H15 1.491 1.166 11.898
H16 -0.987 -2.253 5.093
H17 -2.336 0.737 4.880
H18 3.114 1.425 4.039
H19 2.534 -1.601 -3.217
H20 1.165 1.400 -3.534

C#CCC(=C)/C=C\N(C)C:

C6=C7 Z: C4 and N8 on the same side

atom x y z
C1 5.224 -0.446 -5.425
C2 3.183 -0.384 -4.414
C3 0.715 -0.312 -3.186
C4 0.170 -2.525 -1.449
C5 1.564 -4.633 -1.459
C6 -2.130 -2.305 0.105
C7 -2.900 -0.283 1.439
N8 -1.579 1.974 1.829
C9 -3.005 3.842 3.243
C10 0.982 1.710 2.812
H11 7.018 -0.490 -6.321
H12 0.511 1.454 -2.145
H13 -0.760 -0.271 -4.631
H14 1.068 -6.209 -0.256
H15 3.215 -4.807 -2.650
H16 -3.357 -3.939 0.165
H17 -4.742 -0.371 2.336
H18 -1.998 5.636 3.207
H19 -4.845 4.121 2.372
H20 -3.278 3.287 5.224
H21 2.031 0.307 1.744
H22 1.952 3.517 2.658
H23 0.969 1.131 4.803

Cc1ncccn1:

atom x y z
C1 -1.602 -3.797 -0.698
C2 -0.555 -1.216 -0.217
N3 0.361 -0.757 2.097
C4 1.341 1.529 2.486
C5 1.422 3.362 0.616
C6 0.416 2.691 -1.706
N7 -0.575 0.418 -2.148
H8 -0.084 -5.047 -1.316
H9 -2.400 -4.571 1.027
H10 -3.014 -3.722 -2.183
H11 2.079 1.891 4.359
H12 2.216 5.208 0.954
H13 0.395 4.008 -3.271

O=C(O)CC1=CCC[C@H]1C1CCC1:

atom x y z
O1 -1.098 0.709 -5.294
C2 -2.850 -0.311 -4.272
O3 -4.284 -2.067 -5.443
C4 -3.765 0.149 -1.614
C5 -2.080 1.853 -0.126
C6 -2.726 4.108 0.804
C7 -0.560 5.365 2.148
C8 1.298 3.163 2.529
C9 0.649 1.226 0.458
C10 1.140 -1.474 1.280
C11 1.177 -3.642 -0.691
C12 3.397 -4.826 0.785
C13 3.887 -2.203 1.960
H14 -3.602 -2.240 -7.126
H15 -3.955 -1.699 -0.717
H16 -5.669 0.929 -1.748
H17 -4.556 4.984 0.548
H18 -1.113 6.252 3.923
H19 0.252 6.846 0.959
H20 0.943 2.294 4.369
H21 3.269 3.747 2.482
H22 1.777 1.584 -1.244
H23 -0.117 -1.969 2.848
H24 1.800 -2.930 -2.524
H25 -0.526 -4.768 -0.946
H26 4.913 -5.699 -0.292
H27 2.722 -6.159 2.200
H28 4.460 -2.102 3.933
H29 5.212 -1.114 0.816

NC[C@H](C=O)B(O)O:

C3 [C@H]: H13, C4, B6 anticlockwise seen from C2

atom x y z
N1 -0.370 -0.843 3.702
C2 1.331 -1.256 1.541
C3 -0.055 -0.750 -0.937
C4 1.640 -1.158 -3.171
O5 3.894 -1.509 -3.006
B6 -1.361 1.973 -1.080
O7 -2.046 3.240 1.025
O8 -1.793 2.975 -3.415
H9 -1.701 -2.214 3.766
H10 0.607 -0.959 5.342
H11 2.900 0.065 1.713
H12 2.153 -3.149 1.512
H13 -1.621 -2.100 -1.160
H14 0.709 -1.093 -5.031
H15 -1.669 2.191 2.500
H16 -2.619 4.585 -3.299